Bond lengths and angles, calculated (gas phase, atoms numbered as in the SMILES, hydrogens last)

C=C[C@H](OC/C=C/CC(=O)O)C(C)C:

bond,length (Å)
C1=C2,1.331
C2-C3,1.502
C3-O4,1.420
O4-C5,1.422
C5-C6,1.495
C6=C7,1.331
C7-C8,1.493
C8-C9,1.508
C9=O10,1.202
C9-O11,1.349
C3-C12,1.532
C12-C13,1.523
C12-C14,1.524

angle,value (degrees)
C1-C2-C3,125.1
C2-C3-O4,111.7
C2-C3-C12,112.2
O4-C3-C12,108.4
C3-O4-C5,112.9
O4-C5-C6,110.6
C5-C6-C7,123.5
C6-C7-C8,123.8
C7-C8-C9,111.7
C8-C9-O10,125.9
C8-C9-O11,111.3
O10-C9-O11,122.7
C3-C12-C13,111.9
C3-C12-C14,110.2

C=C[C@H](OC/C=C/CC(=O)O)C(F)(F)F:

bond,length (Å)
C1=C2,1.332
C2-C3,1.498
C3-O4,1.412
O4-C5,1.425
C5-C6,1.495
C6=C7,1.331
C7-C8,1.493
C8-C9,1.508
C9=O10,1.204
C9-O11,1.346
C3-C12,1.520
C12-F13,1.333
C12-F14,1.334
C12-F15,1.337

angle,value (degrees)
C1-C2-C3,122.4
C2-C3-O4,112.6
C2-C3-C12,111.5
O4-C3-C12,105.1
C3-O4-C5,113.5
O4-C5-C6,111.6
C5-C6-C7,122.7
C6-C7-C8,124.2
C7-C8-C9,111.4
C8-C9-O10,125.7
C8-C9-O11,111.5
O10-C9-O11,122.8
C3-C12-F13,111.5
C3-C12-F14,112.2